Enthalpies of isomers, calculated (gas phase, 298.15 K):

C14H24ClN3O3S2 (±0.014 eV)

{"isomer": "COC(=O)C[C@@](C)(C[C@@](C)(CO)CN(C)C)Sc1nsc(Cl)n1", "enthalpy_above_the_lowest_of_these_ev": 0.097}
{"isomer": "COC(=O)C[C@@](C)(C[C@](C)(CO)CN(C)C)Sc1nsc(Cl)n1", "enthalpy_above_the_lowest_of_these_ev": 0.000}

C7H7F3O4 (±0.01 eV)

{"isomer": "CC(=O)[C@@H]1COC(=O)[C@@H]1OC(F)(F)F", "enthalpy_above_the_lowest_of_these_ev": 0.060}
{"isomer": "CC(=O)[C@@H]1COC(=O)[C@H]1OC(F)(F)F", "enthalpy_above_the_lowest_of_these_ev": 0.000}

C14H24 (±0.01 eV)

{"isomer": "C1CC[C@@H]2CCC[C@H]3CCC[C@]23CC1", "enthalpy_above_the_lowest_of_these_ev": 0.378}
{"isomer": "C1CC[C@@H]2CCC[C@H]3CCC[C@@]23CC1", "enthalpy_above_the_lowest_of_these_ev": 0.053}
{"isomer": "C1CC[C@@H]2CCC[C@@H]3CCC[C@@]23CC1", "enthalpy_above_the_lowest_of_these_ev": 0.032}
{"isomer": "C1CC[C@@H]2CCC[C@@H]3CCC[C@]23CC1", "enthalpy_above_the_lowest_of_these_ev": 0.000}

C9H12O (±0.009 eV)

{"isomer": "C=C/C=C\\C(=O)C1CCC1", "enthalpy_above_the_lowest_of_these_ev": 0.086}
{"isomer": "C=C/C=C/C(=O)C1CCC1", "enthalpy_above_the_lowest_of_these_ev": 0.000}

C10H16OS (±0.01 eV)

{"isomer": "CS[C@@H]1C[C@H](C2CC2)CCC1=O", "enthalpy_above_the_lowest_of_these_ev": 0.091}
{"isomer": "CS[C@@H]1C[C@@H](C2CC2)CCC1=O", "enthalpy_above_the_lowest_of_these_ev": 0.000}

C8H16O4 (±0.02 eV)

{"isomer": "COCCOCOCCC(C)=O", "enthalpy_above_the_lowest_of_these_ev": 1.684}
{"isomer": "COCCC(OC)(OC)C(C)=O", "enthalpy_above_the_lowest_of_these_ev": 1.657}
{"isomer": "COCC[C@@H](CCO)OC(C)=O", "enthalpy_above_the_lowest_of_these_ev": 0.490}
{"isomer": "COC(=O)[C@@H](O)[C@H](O)CC(C)C", "enthalpy_above_the_lowest_of_these_ev": 0.000}